## Enthalpies of isomers of C7H12O2S (calculated, gas phase, 298.15 K, machine-learned potential, ±0.2 kcal/mol)

isomer: ΔH relative to the lowest isomer listed (kcal/mol)
O=C(O)[C@H]1CC[C@H](S)CC1: 0.0
O=C(O)[C@H]1CC[C@@H](S)CC1: 0.4